**Conformers of O[C@@H](c1nccc2sccc12)[C@]12N[C@@H]3CCO[C@@H]3[C@H]1CO2 (computed, isolated molecules, atoms numbered as in the SMILES, hydrogens last, ±0.4 kJ/mol)**

conformer: shape | energy above the lowest (kJ/mol)
1: H22-O1-C2-C3 -20°; O1-C2-C3-N4 22°; O1-C2-C12-N13 53°; hydrogen bond O1-H···N4 1.97 Å; hydrogen bond N13-H···O1 2.24 Å | 0.0
2: H22-O1-C2-C3 -28°; O1-C2-C3-N4 25°; O1-C2-C12-N13 174°; hydrogen bond O1-H···N4 2.02 Å | 1.8
3: H22-O1-C2-C3 -179°; O1-C2-C3-N4 -154°; O1-C2-C12-N13 -67° | 5.8
4: H22-O1-C2-C3 -22°; O1-C2-C3-N4 25°; O1-C2-C12-N13 58°; hydrogen bond O1-H···N4 1.99 Å | 6.3